Conformers of C=C(/C=C/B(O)O)NC(C)=O (calculated, gas phase, atoms numbered as in the SMILES, hydrogens last, from a machine-learned potential, ±0.4 kJ/mol)

{"conformer": "1", "shape": "C1-C2-C3-C4 -178°; C3-C4-B5-O6 0°; C4-B5-O6-H16 180°; C4-B5-O7-H17 0°; C1-C2-N8-C9 3°", "delta_e_kj_per_mol": 0.00}
{"conformer": "2", "shape": "C1-C2-C3-C4 171°; C3-C4-B5-O6 -3°; C4-B5-O6-H16 180°; C4-B5-O7-H17 -1°; C1-C2-N8-C9 -41°", "delta_e_kj_per_mol": 7.41}
{"conformer": "3", "shape": "C1-C2-C3-C4 -178°; C3-C4-B5-O6 0°; C4-B5-O6-H16 -180°; C4-B5-O7-H17 -180°; C1-C2-N8-C9 3°", "delta_e_kj_per_mol": 7.69}